**Bonds broken and formed, computed (isolated molecules, 298.15 K, bond dissociation enthalpies in kcal/mol, from a machine-learned potential, ±0.6 kcal/mol)**

COC(Cc1ccco1)=NCc1ccc(N)cc1 + ClCl -> NCl + COC(Cc1ccco1)=NCc1ccc(Cl)cc1: ΔH 3.0 kcal/mol
  broken: N-C in COC(Cc1ccco1)=NCc1ccc(N)cc1 104.1, Cl-Cl in ClCl 57.8
  formed: N-Cl in NCl 61.3, C-Cl in COC(Cc1ccco1)=NCc1ccc(Cl)cc1 97.6

O=C(CF)CCO + Cl -> OCCCl + O=CCF: ΔH 14.7 kcal/mol
  broken: C-C in O=C(CF)CCO 87.7, Cl-H in Cl 103.0
  formed: C-Cl in OCCCl 86.0, C-H in O=CCF 90.0

O=CCOc1cccc(C(F)(F)F)c1 + ClCl -> O=CCl + FC(F)(F)c1cccc(OCCl)c1: ΔH -28.6 kcal/mol
  broken: C-C in O=CCOc1cccc(C(F)(F)F)c1 79.0, Cl-Cl in ClCl 57.8
  formed: C-Cl in O=CCl 82.9, C-Cl in FC(F)(F)c1cccc(OCCl)c1 82.5